Bond strengths (computed, isolated molecules, 298.15 K, machine-learned potential, ±0.5 kcal/mol)

CN(C)c1csc(C#N)n1:

bond: radicals formed | bond dissociation enthalpy (kcal/mol)
- C-N: [CH3] + C[N]c1csc(C#N)n1 | 72.4
- C-N: C[N]C + N#Cc1n[c]cs1 | 101.7
- C-C: CN(C)c1cs[c]n1 + [C]#N | 128.5
- C-H: [CH2]N(C)c1csc(C#N)n1 + [H] | 91.8
- C-H: CN(C)c1[c]sc(C#N)n1 + [H] | 111.0

CSc1cccc(C(=O)CC2CC2)c1:

- C-S: [CH3] + O=C(CC1CC1)c1cccc([S])c1 | 68.1
- C-S: C[S] + O=C(CC1CC1)c1c[c]ccc1 | 86.8
- C-C: CSc1c[c]ccc1 + O=[C]CC1CC1 | 98.0
- C-C: CSc1cccc([C]=O)c1 + [CH2]C1CC1 | 81.2
- C-C: [CH2]C(=O)c1cccc(SC)c1 + [CH]1CC1 | 92.7
- C-H: [CH2]Sc1cccc(C(=O)CC2CC2)c1 + [H] | 94.6
- C-H: CSc1[c]ccc(C(=O)CC2CC2)c1 + [H] | 113.4
- C-H: CSc1c[c]cc(C(=O)CC2CC2)c1 + [H] | 112.8
- C-H: CSc1cc[c]c(C(=O)CC2CC2)c1 + [H] | 112.4
- C-H: CSc1cccc(C(=O)[CH]C2CC2)c1 + [H] | 87.8
- C-H: CSc1cccc(C(=O)C[C]2CC2)c1 + [H] | 106.5
- C-H: CSc1cccc(C(=O)CC2[CH]C2)c1 + [H] | 108.7
- C-H: CSc1[c]c(C(=O)CC2CC2)ccc1 + [H] | 111.7